Geometry and vibrations (calculated, isolated molecules, Å, at the energy minimum)

**CCO[C@](CF)(C(C)=O)[C@@]12CC[C@@]1(Oc1nnno1)NCSC2, C13H19FN4O4S**

42
C13H19FN4O4S
C 3.5436 -1.0129 1.4357
C 3.0924 0.1586 0.5994
O 1.7366 -0.0917 0.2263
C 1.0058 1.0118 -0.2609
C 1.8202 1.8077 -1.3131
F 2.5133 0.9726 -2.1767
C 0.7971 2.0323 0.8971
C 0.6996 1.5187 2.3084
O 0.8672 3.2182 0.6480
C -0.3191 0.4862 -0.9271
C 0.0478 -0.5116 -2.0925
C -0.1447 -1.6889 -1.0914
C -1.0138 -0.7366 -0.2868
O -2.3538 -0.7824 -1.1177
C -3.0880 -1.8274 -0.9192
N -2.9253 -2.8166 -0.0730
N -4.0118 -3.6183 -0.3042
N -4.7648 -3.1730 -1.1923
O -4.1825 -1.9421 -1.6543
N -1.3265 -0.7101 1.0661
C -2.3732 0.2860 1.3294
S -2.0749 1.9254 0.5946
C -1.3265 1.6217 -1.0523
H 3.4466 -1.9377 0.8700
H 2.9407 -1.0951 2.3380
H 4.5877 -0.8913 1.7198
H 3.7054 0.2597 -0.2964
H 3.1691 1.0893 1.1689
H 1.1710 2.4447 -1.9077
H 2.5555 2.4340 -0.8178
H 0.2593 0.5277 2.3448
H 0.1272 2.2350 2.8905
H 1.7063 1.4661 2.7276
H 1.0296 -0.4108 -2.5284
H -0.7128 -0.5089 -2.8677
H 0.7747 -1.9184 -0.5679
H -0.6308 -2.5947 -1.4412
H -1.6301 -1.6227 1.3889
H -3.3525 -0.0773 1.0161
H -2.4064 0.4937 2.3978
H -2.0900 1.3970 -1.7883
H -0.8690 2.5819 -1.2903

Frequencies (harmonic, cm-1): 37, 44, 56, 72, 76, 108, 126, 131, 149, 159, 167, 187, 196, 206, 218, 243, 256, 270, 272, 300, 319, 336, 353, 355, 362, 372, 388, 392, 469, 502, 515, 517, 564, 592, 605, 632, 654, 674, 694, 722, 735, 754, 780, 786, 808, 816, 829, 863, 889, 902, 931, 937, 946, 957, 1004, 1006, 1017, 1042, 1052, 1063, 1075, 1081, 1104, 1119, 1130, 1133, 1148, 1168, 1171, 1196, 1208, 1221, 1235, 1246, 1250, 1267, 1274, 1289, 1309, 1319, 1325, 1386, 1392, 1405, 1406, 1418, 1438, 1441, 1473, 1481, 1484, 1486, 1491, 1494, 1504, 1506, 1510, 1525, 1543, 1616, 1744, 3024, 3044, 3046, 3049, 3078, 3083, 3102, 3105, 3112, 3115, 3129, 3131, 3134, 3155, 3160, 3179, 3192, 3228, 3505
Zero-point energy: 208.7 kcal/mol
Entropy at 298.15 K (vibrations below 60 cm^-1 counted as 60): 635.1 J/(mol K)
Rotational constants (GHz): 0.441, 0.179, 0.164

**CCO[C@](CO)(Cc1ccncn1)[C@H]1CNc2[nH]ncc2[C@H]1F, C15H20FN5O2**

43
C15H20FN5O2
C 3.2126 -0.2463 -3.1263
C 2.0620 -0.8748 -2.3773
O 1.2214 0.1835 -1.9432
C 0.1506 -0.1435 -1.0486
C -0.5039 -1.4858 -1.3846
O -1.0118 -1.5343 -2.6956
C -0.8189 1.0284 -1.3258
C -2.2325 0.9437 -0.8325
C -2.7386 1.7942 0.1434
C -4.0755 1.6665 0.4758
N -4.8783 0.7696 -0.1044
C -4.3036 0.0069 -1.0285
N -3.0328 0.0489 -1.4297
C 0.7717 -0.1929 0.3699
C 1.2229 1.1884 0.8441
N 2.1723 1.0419 1.9520
C 1.6727 0.1987 2.9261
N 2.1248 0.0644 4.1868
N 1.4715 -0.9190 4.8711
C 0.5978 -1.3963 4.0019
C 0.6682 -0.7303 2.7556
C -0.0319 -0.8964 1.4636
F -1.3251 -0.3367 1.5266
H 3.7821 0.4109 -2.4713
H 3.8779 -1.0183 -3.5102
H 2.8390 0.3390 -3.9640
H 2.4399 -1.4514 -1.5257
H 1.5001 -1.5500 -3.0258
H 0.2307 -2.2855 -1.2831
H -1.2958 -1.6738 -0.6575
H -1.8713 -1.0900 -2.6474
H -0.8612 1.0852 -2.4134
H -0.3629 1.9540 -0.9795
H -2.1068 2.5199 0.6337
H -4.5259 2.2981 1.2303
H -4.9353 -0.7241 -1.5156
H 1.6808 -0.7941 0.2642
H 1.7219 1.7045 0.0274
H 0.3470 1.7680 1.1580
H 2.5086 1.9254 2.3037
H 2.8818 0.5469 4.6324
H -0.0607 -2.1953 4.2986
H -0.1854 -1.9482 1.2247

Frequencies (harmonic, cm-1): 26, 46, 50, 59, 74, 102, 125, 132, 146, 160, 176, 192, 207, 241, 244, 254, 280, 294, 325, 333, 347, 359, 380, 397, 429, 436, 442, 491, 517, 566, 615, 631, 645, 667, 668, 695, 700, 722, 746, 790, 813, 829, 836, 837, 869, 886, 890, 904, 951, 955, 966, 974, 980, 1016, 1020, 1031, 1068, 1082, 1094, 1100, 1103, 1123, 1125, 1137, 1153, 1186, 1190, 1202, 1218, 1221, 1236, 1248, 1272, 1281, 1288, 1307, 1309, 1318, 1335, 1343, 1360, 1365, 1376, 1393, 1403, 1417, 1424, 1429, 1436, 1460, 1468, 1472, 1486, 1492, 1506, 1510, 1513, 1515, 1536, 1601, 1602, 1637, 1654, 2996, 2997, 3034, 3047, 3048, 3062, 3070, 3086, 3096, 3121, 3122, 3127, 3134, 3180, 3189, 3209, 3248, 3574, 3665, 3688
Zero-point energy: 223.2 kcal/mol
Entropy at 298.15 K (vibrations below 60 cm^-1 counted as 60): 615.8 J/(mol K)
Rotational constants (GHz): 0.318, 0.222, 0.153

**CCO[C@](CO)(Cc1ccncn1)[C@H]1CNc2[nH]ncc2[C@@H]1F, C15H20FN5O2**

43
C15H20FN5O2
C 0.9519 -3.5397 -0.6315
C -0.0405 -2.4027 -0.6826
O 0.6189 -1.2525 -0.1735
C -0.1651 -0.0862 0.0862
C 0.9174 0.9455 0.4521
O 0.4226 2.0643 1.1663
C -1.0967 -0.3356 1.2927
C -0.3600 -0.7754 2.5210
C -0.2416 -2.1115 2.8858
C 0.4700 -2.4002 4.0383
N 1.0333 -1.4522 4.7920
C 0.8683 -0.2065 4.3587
N 0.2043 0.1837 3.2700
C -1.0195 0.2804 -1.1482
C -1.8823 1.5527 -1.0391
N -1.1586 2.8235 -1.0868
C -0.2052 2.7841 -2.0944
N 0.4612 3.8474 -2.5818
N 1.3307 3.5087 -3.5685
C 1.1911 2.1984 -3.6963
C 0.2348 1.6802 -2.7912
C -0.2052 0.3111 -2.4535
F -1.0395 -0.2024 -3.4698
H 1.2740 -3.7199 0.3928
H 0.5019 -4.4497 -1.0259
H 1.8294 -3.2994 -1.2283
H -0.3768 -2.2374 -1.7092
H -0.9245 -2.6410 -0.0827
H 1.3935 1.3135 -0.4541
H 1.6730 0.4188 1.0365
H 0.3182 1.7669 2.0840
H -1.6231 0.5874 1.5253
H -1.8418 -1.0836 1.0215
H -0.6892 -2.8956 2.2929
H 0.5973 -3.4209 4.3749
H 1.3184 0.5779 4.9523
H -1.7330 -0.5377 -1.2784
H -2.4864 1.5450 -0.1350
H -2.5688 1.5363 -1.8868
H -0.7301 3.0179 -0.1874
H 0.3609 4.8083 -2.3139
H 1.7784 1.6726 -4.4301
H 0.6386 -0.3747 -2.3944

Frequencies (harmonic, cm-1): 32, 38, 46, 53, 74, 107, 120, 129, 153, 169, 193, 210, 223, 235, 241, 266, 288, 298, 313, 346, 372, 378, 404, 410, 421, 478, 494, 503, 533, 544, 602, 638, 666, 679, 683, 694, 718, 746, 781, 804, 824, 831, 854, 857, 865, 878, 885, 918, 948, 956, 962, 983, 989, 1015, 1022, 1032, 1036, 1062, 1094, 1100, 1101, 1112, 1121, 1143, 1158, 1178, 1187, 1189, 1218, 1228, 1242, 1245, 1266, 1273, 1286, 1312, 1318, 1329, 1337, 1344, 1353, 1364, 1386, 1396, 1406, 1414, 1424, 1434, 1440, 1464, 1466, 1488, 1491, 1494, 1505, 1508, 1511, 1515, 1540, 1577, 1603, 1636, 1648, 3010, 3042, 3047, 3054, 3057, 3059, 3072, 3094, 3120, 3124, 3128, 3132, 3134, 3180, 3192, 3209, 3248, 3487, 3627, 3685
Zero-point energy: 223.8 kcal/mol
Entropy at 298.15 K (vibrations below 60 cm^-1 counted as 60): 609.1 J/(mol K)
Rotational constants (GHz): 0.494, 0.173, 0.147

**CCO[C@](CO)(Cc1ccncn1)[C@@H]1CNc2[nH]ncc2[C@@H]1F, C15H20FN5O2**

43
C15H20FN5O2
C 2.2141 -0.2708 -3.8205
C 1.2211 0.5429 -3.0266
O 1.0539 -0.1240 -1.7813
C 0.1953 0.4623 -0.8160
C -1.1204 0.9892 -1.4120
O -0.9960 2.2254 -2.0788
C 0.9776 1.6155 -0.1360
C 0.2336 2.3397 0.9434
C 0.4628 2.0974 2.2948
C -0.2835 2.8186 3.2126
N -1.1971 3.7207 2.8452
C -1.3460 3.8788 1.5329
N -0.6849 3.2425 0.5661
C -0.0976 -0.6556 0.2051
C 1.1532 -1.4838 0.5139
N 0.9387 -2.2508 1.7509
C -0.2609 -2.9400 1.7009
N -0.6548 -3.9314 2.5224
N -1.9302 -4.3422 2.2664
C -2.3233 -3.5776 1.2617
C -1.3147 -2.6739 0.8539
C -1.2478 -1.6014 -0.1641
F -1.0322 -2.1406 -1.4416
H 1.8383 -1.2811 -3.9695
H 2.3809 0.1870 -4.7946
H 3.1665 -0.3297 -3.2964
H 0.2677 0.6112 -3.5519
H 1.5828 1.5631 -2.8765
H -1.8556 1.0686 -0.6052
H -1.4892 0.2578 -2.1295
H -0.9806 2.9002 -1.3844
H 1.2405 2.3335 -0.9111
H 1.9002 1.2036 0.2690
H 1.1953 1.3702 2.6146
H -0.1499 2.6739 4.2767
H -2.0825 4.6035 1.2123
H -0.4168 -0.1748 1.1362
H 2.0182 -0.8430 0.6639
H 1.3564 -2.1362 -0.3376
H 1.7282 -2.8376 1.9776
H -0.1547 -4.3435 3.2866
H -3.3133 -3.7035 0.8569
H -2.1933 -1.0641 -0.2306

Frequencies (harmonic, cm-1): 32, 40, 50, 58, 72, 86, 109, 125, 146, 151, 197, 204, 207, 233, 247, 260, 275, 290, 308, 316, 341, 375, 391, 403, 426, 437, 441, 493, 522, 542, 624, 628, 641, 668, 682, 697, 708, 724, 751, 786, 815, 821, 831, 853, 879, 886, 887, 918, 932, 956, 968, 980, 984, 1014, 1023, 1032, 1068, 1081, 1089, 1097, 1102, 1119, 1130, 1137, 1151, 1182, 1187, 1195, 1215, 1218, 1233, 1253, 1260, 1276, 1291, 1295, 1315, 1316, 1331, 1342, 1352, 1361, 1377, 1392, 1402, 1411, 1422, 1429, 1439, 1464, 1468, 1472, 1483, 1492, 1504, 1509, 1510, 1512, 1529, 1597, 1601, 1633, 1654, 3018, 3029, 3030, 3046, 3052, 3075, 3078, 3085, 3110, 3122, 3127, 3132, 3133, 3179, 3191, 3203, 3249, 3561, 3665, 3688
Zero-point energy: 223.2 kcal/mol
Entropy at 298.15 K (vibrations below 60 cm^-1 counted as 60): 618.8 J/(mol K)
Rotational constants (GHz): 0.313, 0.213, 0.153

**CCO[C@H](CO)[C@H](N(CF)c1nnns1)[N+](=O)[O-], C7H12FN5O4S**

30
C7H12FN5O4S
C 1.0544 -3.3279 1.6849
C 1.2855 -2.5530 0.4133
O 0.6274 -1.2932 0.5428
C 0.7695 -0.4695 -0.5927
C 1.8936 0.5305 -0.3940
O 1.9459 1.3125 -1.5744
C -0.5480 0.2470 -0.8802
N -0.9401 1.2530 0.0484
C -1.0054 1.0026 1.4539
F -0.0547 1.7663 2.1190
C -1.5484 2.3752 -0.4466
N -1.8042 2.5506 -1.7232
N -2.3943 3.7453 -1.9390
N -2.6036 4.4749 -0.9186
S -2.0350 3.7187 0.4902
N -1.6285 -0.8350 -0.9817
O -2.5886 -0.7619 -0.2383
O -1.4251 -1.7064 -1.8078
H -0.0109 -3.4790 1.8464
H 1.4659 -2.7942 2.5392
H 1.5357 -4.3021 1.6189
H 2.3539 -2.3932 0.2413
H 0.8731 -3.0797 -0.4512
H 0.9763 -1.0748 -1.4778
H 1.6900 1.1382 0.4888
H 2.8236 -0.0210 -0.2342
H 2.5697 2.0283 -1.4491
H -0.5044 0.6927 -1.8691
H -0.7966 -0.0418 1.6447
H -1.9770 1.2969 1.8461

Frequencies (harmonic, cm-1): 21, 37, 50, 57, 62, 69, 72, 91, 97, 116, 170, 180, 212, 228, 246, 256, 272, 306, 326, 359, 380, 418, 437, 533, 538, 585, 596, 639, 664, 669, 716, 750, 826, 830, 852, 915, 934, 945, 999, 1020, 1059, 1082, 1088, 1105, 1119, 1144, 1159, 1182, 1191, 1242, 1261, 1271, 1286, 1304, 1311, 1322, 1359, 1381, 1389, 1403, 1412, 1430, 1436, 1447, 1466, 1494, 1507, 1510, 1532, 1533, 1549, 1626, 3012, 3030, 3052, 3056, 3062, 3090, 3093, 3135, 3138, 3154, 3204, 3866
Zero-point energy: 140.0 kcal/mol
Entropy at 298.15 K (vibrations below 60 cm^-1 counted as 60): 598.5 J/(mol K)
Rotational constants (GHz): 0.641, 0.253, 0.242

**CCO[C@H](CO)[C@@H](N(CF)c1nnns1)[N+](=O)[O-], C7H12FN5O4S**

30
C7H12FN5O4S
C 0.9926 0.4330 -3.9720
C -0.0067 0.4918 -2.8450
O 0.7056 0.3526 -1.6185
C -0.1285 0.4355 -0.4738
C 0.0377 1.8153 0.1399
O 1.3974 2.0598 0.4413
C 0.3982 -0.6419 0.4684
N 0.0839 -0.5177 1.8558
C 1.0780 -0.8152 2.8415
F 1.2601 0.2710 3.6687
C -1.2249 -0.5031 2.2454
N -2.2187 -0.5280 1.3855
N -3.4104 -0.5021 2.0230
N -3.3761 -0.4631 3.2934
S -1.7793 -0.4302 3.8599
N -0.0295 -2.0430 -0.0094
O 0.2272 -2.9518 0.7653
O -0.5487 -2.1599 -1.0988
H 1.7182 1.2399 -3.8872
H 0.4793 0.5287 -4.9273
H 1.5236 -0.5165 -3.9576
H -0.7359 -0.3175 -2.9210
H -0.5451 1.4448 -2.8530
H -1.1690 0.2399 -0.7271
H -0.5190 1.9068 1.0694
H -0.3522 2.5544 -0.5657
H 1.8780 1.9581 -0.3857
H 1.4804 -0.6578 0.3724
H 2.0151 -1.0348 2.3408
H 0.7684 -1.6490 3.4714

Frequencies (harmonic, cm-1): 33, 37, 42, 53, 59, 68, 82, 94, 100, 120, 169, 192, 235, 240, 259, 270, 298, 327, 341, 377, 420, 434, 462, 518, 569, 582, 604, 640, 667, 688, 703, 748, 809, 828, 869, 920, 931, 938, 977, 1046, 1053, 1065, 1081, 1109, 1136, 1148, 1168, 1172, 1190, 1225, 1244, 1265, 1280, 1312, 1317, 1344, 1352, 1380, 1385, 1396, 1406, 1421, 1426, 1429, 1450, 1494, 1507, 1510, 1511, 1533, 1555, 1626, 3010, 3030, 3051, 3066, 3071, 3109, 3127, 3132, 3134, 3137, 3162, 3807
Zero-point energy: 140.2 kcal/mol
Entropy at 298.15 K (vibrations below 60 cm^-1 counted as 60): 591.7 J/(mol K)
Rotational constants (GHz): 0.592, 0.265, 0.246